Computed effects of one substituent (gas phase, 298.15 K, ±0.6 kcal/mol)

Bond dissociation enthalpy

substituent	molecule	product	bond dissociation enthalpy (kcal/mol)
formyl	O=CC1CCNC(=O)C1	O=C[C]1CCNC(=O)C1 + [H]	86.8
phenyl	O=C1CC(c2ccccc2)CCN1	O=C1C[C](c2ccccc2)CCN1 + [H]	87.3
carboxy	O=C1CC(C(=O)O)CCN1	O=C1C[C](C(=O)O)CCN1 + [H]	90.4
methoxycarbonyl	COC(=O)C1CCNC(=O)C1	COC(=O)[C]1CCNC(=O)C1 + [H]	90.8
amino	NC1CCNC(=O)C1	N[C]1CCNC(=O)C1 + [H]	91.2
carbamoyl	NC(=O)C1CCNC(=O)C1	NC(=O)[C]1CCNC(=O)C1 + [H]	92.0
methylthio	CSC1CCNC(=O)C1	CS[C]1CCNC(=O)C1 + [H]	92.0
nitro	O=C1CC([N+](=O)[O-])CCN1	O=C1C[C]([N+](=O)[O-])CCN1 + [H]	93.8
hydroxy	O=C1CC(O)CCN1	O=C1C[C](O)CCN1 + [H]	94.8
methoxy	COC1CCNC(=O)C1	CO[C]1CCNC(=O)C1 + [H]	95.3
isopropyl	CC(C)C1CCNC(=O)C1	CC(C)[C]1CCNC(=O)C1 + [H]	97.0
aminomethyl	NCC1CCNC(=O)C1	NC[C]1CCNC(=O)C1 + [H]	97.1

Deprotonation enthalpy

substituent	molecule	product	deprotonation enthalpy (kcal/mol)
4-cyanophenyl	N#CNC(C(=O)O)c1ccc(C#N)cc1	N#CNC(C(=O)[O-])c1ccc(C#N)cc1	312.8
trifluoromethoxy	N#CNC(OC(F)(F)F)C(=O)O	N#CNC(OC(F)(F)F)C(=O)[O-]	314.8
4-fluorophenyl	N#CNC(C(=O)O)c1ccc(F)cc1	N#CNC(C(=O)[O-])c1ccc(F)cc1	318.6
2-furyl	N#CNC(C(=O)O)c1ccco1	N#CNC(C(=O)[O-])c1ccco1	321.7
aminomethyl	N#CNC(CN)C(=O)O	N#CNC(CN)C(=O)[O-]	323.2
H	N#CNCC(=O)O	N#CNCC(=O)[O-]	324.2

Hydration of the carbonyl group with O

substituent	molecule	product	reaction enthalpy (kcal/mol)
acetamido	CC(=O)NCC(=O)CO	CC(=O)NCC(O)(O)CO	-9.3
bromo	O=C(CO)CBr	OCC(O)(O)CBr	-8.8
4-(trifluoromethyl)phenyl	O=C(CO)Cc1ccc(C(F)(F)F)cc1	OCC(O)(O)Cc1ccc(C(F)(F)F)cc1	-8.5
2-thienyl	O=C(CO)Cc1cccs1	OCC(O)(O)Cc1cccs1	-8.4
phenyl	O=C(CO)Cc1ccccc1	OCC(O)(O)Cc1ccccc1	-8.1
4-methoxyphenyl	COc1ccc(CC(=O)CO)cc1	COc1ccc(CC(O)(O)CO)cc1	-7.8
fluoro	O=C(CO)CF	OCC(O)(O)CF	-7.7
chloromethyl	O=C(CO)CCCl	OCC(O)(O)CCCl	-7.5
hydroxymethyl	O=C(CO)CCO	OCCC(O)(O)CO	-7.1
methyl	CCC(=O)CO	CCC(O)(O)CO	-6.1
silyl	O=C(CO)C[SiH3]	OCC(O)(O)C[SiH3]	-5.3
isopropyl	CC(C)CC(=O)CO	CC(C)CC(O)(O)CO	-4.4